## Electron affinities of radicals (computed, isolated molecules, 298.15 K, machine-learned potential, ±2 kJ/mol)

radical: anion | electron affinity (kJ/mol)
CCCC=NC[NH]: CCCC=NC[NH-] | 96.2
O=C([CH]c1ccco1)CC(F)(F)F: O=C([CH-]c1ccco1)CC(F)(F)F | 218.0
O=C([CH]C(F)(F)F)Cc1ccco1: O=C([CH-]C(F)(F)F)Cc1ccco1 | 284.2
COC(=O)c1nc(C([O])=O)c[nH]1: COC(=O)c1nc(C(=O)[O-])c[nH]1 | 344.3
COC(=O)C1=NC(C(=O)O)=C[N]1: COC(=O)c1nc(C(=O)O)c[n-]1 | 390.3